Enthalpies of isomers, computed (gas phase, 298.15 K, ±0.013 eV):

**C12H17F2NO3**

isomer,relative enthalpy (eV)
CC(=O)[C@@H]1C[C@@H](C(=O)O)[C@]2(C(N)(F)F)CCC[C@H]12,0.135
CC(=O)[C@@H]1C[C@@H](C(=O)O)[C@@]2(C(N)(F)F)CCC[C@@H]12,0.000
CC(=O)[C@@H]1C[C@@H](C(=O)O)[C@]2(C(N)(F)F)CCC[C@@H]12,0.616
CC(=O)[C@@H]1C[C@@H](C(=O)O)[C@@]2(C(N)(F)F)CCC[C@H]12,0.660

**C6H5NO4**

isomer,relative enthalpy (eV)
O=[N+]([O-])[C@@H]1O[C@H]1c1ccco1,4.513
C=C/C=C(\C=O)C(=O)[N+](=O)[O-],4.183
N#CCC(=O)/C=C(\O)C(=O)O,0.001
N#CC(=O)CCC(=O)C(=O)O,0.277
Nc1cc(C=O)oc1C(=O)O,0.000
CC(=O)OC(=O)CC(=O)C#N,0.252
C#C/C=N/OC(=O)CC(=O)O,2.746
O=Cc1cc(CC(=O)O)on1,1.074
COC(=O)c1cc(C=O)on1,1.711
COC(=O)c1cnoc1C=O,1.656
CC(=O)c1ccc([N+](=O)[O-])o1,3.399
COC(=O)c1nc(C=O)co1,0.684

**C11H17N5S3**

isomer,relative enthalpy (eV)
c1nc2c([nH]1)S[C@@H](NC[C@]13NCNC[C@@H]1CSS3)C2,0.193
c1nc2c([nH]1)S[C@@H](NC[C@@]13NCNC[C@@H]1CSS3)C2,0.000
c1nc2c([nH]1)S[C@@H](NC[C@]13NCNC[C@H]1CSS3)C2,0.011
c1nc2c([nH]1)S[C@@H](NC[C@@]13NCNC[C@H]1CSS3)C2,0.128